# Conformers, computed (gas phase, atoms numbered as in the SMILES, hydrogens last, ±0.4 kJ/mol)

## CSc1cc(C#Cc2ccccc2)c[nH]1

conformer: shape, relative energy (kJ/mol)
1: C1-S2-C3-C4 -91°, 0.00
2: C1-S2-C3-C4 -88°, 2.18
3: C1-S2-C3-C4 -1°, 9.92

## O=C(Nc1onnc1NC(=O)C1(F)CCC1)c1ccccc1

1: O1-C2-N3-C4 0°; C2-N3-C4-O5 32°; N7-C8-N9-C10 152°; C8-N9-C10-O11 3°; N9-C10-C12-F13 4°; hydrogen bond N3-H···O11 1.85 Å, 0.00
2: O1-C2-N3-C4 -2°; C2-N3-C4-O5 -29°; N7-C8-N9-C10 -154°; C8-N9-C10-O11 -3°; N9-C10-C12-F13 -6°; hydrogen bond N3-H···O11 1.84 Å, 0.07
3: O1-C2-N3-C4 1°; C2-N3-C4-O5 32°; N7-C8-N9-C10 152°; C8-N9-C10-O11 3°; N9-C10-C12-F13 3°; hydrogen bond N3-H···O11 1.85 Å, 3.91
4: O1-C2-N3-C4 -2°; C2-N3-C4-O5 -24°; N7-C8-N9-C10 -154°; C8-N9-C10-O11 -4°; N9-C10-C12-F13 -1°; hydrogen bond N3-H···O11 1.84 Å, 4.09

## NC(=O)C=C=CCS

1: H9-N1-C2-O3 166°; N1-C2-C4-C5 -3°; C5-C6-C7-S8 111°; C6-C7-S8-H15 -66°, 0.00
2: H9-N1-C2-O3 -171°; N1-C2-C4-C5 0°; C5-C6-C7-S8 117°; C6-C7-S8-H15 -61°, 0.86
3: H9-N1-C2-O3 -7°; N1-C2-C4-C5 4°; C5-C6-C7-S8 106°; C6-C7-S8-H15 174°, 3.29
4: H9-N1-C2-O3 -171°; N1-C2-C4-C5 0°; C5-C6-C7-S8 114°; C6-C7-S8-H15 68°, 5.16
5: H9-N1-C2-O3 180°; N1-C2-C4-C5 -179°; C5-C6-C7-S8 -119°; C6-C7-S8-H15 60°, 8.13

## CC(=O)N[C@@]12OCC[C@@H]1COCO2

1: C1-C2-N4-C5 164°; C2-N4-C5-O6 -64°; N4 on C5 axial; O6 on C5 equatorial; C8 on C9 axial, 0.00
2: C1-C2-N4-C5 17°; C2-N4-C5-O6 57°; N4 on C5 axial; O6 on C5 equatorial; C8 on C9 axial, 4.95
3: C1-C2-N4-C5 -164°; C2-N4-C5-O6 -175°; N4 on C5 equatorial; O6 on C5 axial; C8 on C9 equatorial, 5.43
4: C1-C2-N4-C5 -21°; C2-N4-C5-O6 62°; N4 on C5 equatorial; O6 on C5 axial; C8 on C9 equatorial, 8.46
5: C1-C2-N4-C5 173°; C2-N4-C5-O6 -67°, 9.48

## CC(=O)N[C@@]12OCC[C@H]1COCO2

1: C1-C2-N4-C5 14°; C2-N4-C5-O6 56°; N4 on C5 axial; O6 on C5 equatorial; C8 on C9 equatorial, 0.00
2: C1-C2-N4-C5 178°; C2-N4-C5-O6 -111°; N4 on C5 axial; O6 on C5 equatorial; C8 on C9 equatorial, 4.39
3: C1-C2-N4-C5 165°; C2-N4-C5-O6 -31°, 6.73
4: C1-C2-N4-C5 167°; C2-N4-C5-O6 -33°, 6.90
5: C1-C2-N4-C5 -24°; C2-N4-C5-O6 63°, 13.35

## CN(C)[C@@H]1CC[C@@](O)(CCO)[C@@H](CN)C1

1: C1-N2-C4-C5 179°; C6-C7-O8-H27 69°; C6-C7-C9-C10 -51°; C7-C9-C10-O11 -57°; C9-C10-O11-H32 -70°; N2 on C4 axial; O8 on C7 equatorial; C9 on C7 axial; C13 on C12 equatorial; hydrogen bond O8-H···O11 2.04 Å, 0.00
2: C1-N2-C4-C5 -73°; C6-C7-O8-H27 -154°; C6-C7-C9-C10 -137°; C7-C9-C10-O11 71°; C9-C10-O11-H32 -56°; N2 on C4 axial; O8 on C7 equatorial; C9 on C7 axial; C13 on C12 equatorial; hydrogen bond O8-H···N14 1.89 Å; hydrogen bond O11-H···O8 1.98 Å, 3.18
3: C1-N2-C4-C5 -162°; C6-C7-O8-H27 -168°; C6-C7-C9-C10 -62°; C7-C9-C10-O11 -67°; C9-C10-O11-H32 52°; N2 on C4 equatorial; O8 on C7 axial; C9 on C7 equatorial; C13 on C12 axial; hydrogen bond O11-H···O8 1.99 Å, 4.62
4: C1-N2-C4-C5 179°; C6-C7-O8-H27 -47°; C6-C7-C9-C10 -50°; C7-C9-C10-O11 84°; C9-C10-O11-H32 180°; N2 on C4 axial; O8 on C7 equatorial; C9 on C7 axial; C13 on C12 equatorial, 5.06
5: C1-N2-C4-C5 179°; C6-C7-O8-H27 -179°; C6-C7-C9-C10 -51°; C7-C9-C10-O11 86°; C9-C10-O11-H32 -177°; N2 on C4 axial; O8 on C7 equatorial; C9 on C7 axial; C13 on C12 equatorial, 8.02